**Bond lengths and angles (calculated, gas phase, atoms numbered as in the SMILES, hydrogens last)**

COC(=O)[C@H]1CCC[C@@H](OC)N1:

bond: length (Å)
C1-O2: 1.433
O2-C3: 1.341
C3=O4: 1.204
C3-C5: 1.508
C5-C6: 1.537
C6-C7: 1.524
C7-C8: 1.526
C8-C9: 1.516
C9-O10: 1.398
O10-C11: 1.417
C9-N12: 1.456
N12-C5: 1.454

angle: value (degrees)
C1-O2-C3: 114.3
O2-C3-O4: 123.8
O2-C3-C5: 111.6
O4-C3-C5: 124.5
C3-C5-C6: 108.7
C3-C5-N12: 108.5
C6-C5-N12: 113.4
C5-C6-C7: 110.1
C6-C7-C8: 110.8
C7-C8-C9: 109.8
C8-C9-O10: 108.0
C8-C9-N12: 113.4
O10-C9-N12: 109.7
C9-O10-C11: 113.1

CC(=O)O[C@H](c1ncncn1)c1nccnn1:

bond: length (Å)
C1-C2: 1.495
C2=O3: 1.200
C2-O4: 1.358
O4-C5: 1.419
C5-C6: 1.511
C6:N7: 1.333
N7:C8: 1.328
C8:N9: 1.333
N9:C10: 1.330
C10:N11: 1.333
C5-C12: 1.506
C12:N13: 1.340
N13:C14: 1.320
C14:C15: 1.395
C15:N16: 1.326
N16:N17: 1.333
N11:C6: 1.327
N17:C12: 1.329

angle: value (degrees)
C1-C2-O3: 126.6
C1-C2-O4: 110.4
O3-C2-O4: 123.0
C2-O4-C5: 114.5
O4-C5-C6: 111.8
O4-C5-C12: 106.2
C6-C5-C12: 110.8
C5-C6-N7: 114.8
C5-C6-N11: 119.4
N7-C6-N11: 125.8
C6-N7-C8: 114.3
N7-C8-N9: 125.8
C8-N9-C10: 113.9
N9-C10-N11: 126.1

FC(F)(F)OC[C@H](Br)OC(F)(F)F:

bond: length (Å)
F1-C2: 1.315
C2-F3: 1.341
C2-F4: 1.336
C2-O5: 1.342
O5-C6: 1.431
C6-C7: 1.511
C7-Br8: 1.947
C7-O9: 1.403
O9-C10: 1.354
C10-F11: 1.314
C10-F12: 1.330
C10-F13: 1.333

angle: value (degrees)
F1-C2-F3: 108.6
F1-C2-F4: 108.7
F1-C2-O5: 108.4
F3-C2-F4: 106.4
F3-C2-O5: 112.3
F4-C2-O5: 112.3
C2-O5-C6: 115.1
O5-C6-C7: 109.9
C6-C7-Br8: 107.2
C6-C7-O9: 107.8
Br8-C7-O9: 110.9
C7-O9-C10: 116.0
O9-C10-F11: 107.6
O9-C10-F12: 112.3

C=C(/C=C\[N+](=O)[O-])CC(C)=O:

bond: length (Å)
C1=C2: 1.344
C2-C3: 1.464
C3=C4: 1.338
C4-N5: 1.447
N5=O6: 1.227
N5-O7: 1.222
C2-C8: 1.501
C8-C9: 1.518
C9-C10: 1.503
C9=O11: 1.211

angle: value (degrees)
C1-C2-C3: 115.7
C1-C2-C8: 119.5
C3-C2-C8: 124.8
C2-C3-C4: 136.1
C3-C4-N5: 127.4
C4-N5-O6: 119.5
C4-N5-O7: 115.8
O6-N5-O7: 124.6
C2-C8-C9: 114.1
C8-C9-C10: 115.8
C8-C9-O11: 121.6
C10-C9-O11: 122.5

CO/C(CCCO)=N/CNC(C)=O:

bond: length (Å)
C1-O2: 1.425
O2-C3: 1.348
C3-C4: 1.509
C4-C5: 1.534
C5-C6: 1.522
C6-O7: 1.414
C3=N8: 1.270
N8-C9: 1.447
C9-N10: 1.448
N10-C11: 1.359
C11-C12: 1.507
C11=O13: 1.222

angle: value (degrees)
C1-O2-C3: 116.0
O2-C3-C4: 110.1
O2-C3-N8: 119.6
C4-C3-N8: 130.3
C3-C4-C5: 113.3
C4-C5-C6: 113.9
C5-C6-O7: 111.2
C3-N8-C9: 119.8
N8-C9-N10: 110.2
C9-N10-C11: 121.3
N10-C11-C12: 115.6
N10-C11-O13: 122.4
C12-C11-O13: 122.0

CC(=O)c1nc2ccc(F)cc2[nH]1:

bond: length (Å)
C1-C2: 1.496
C2=O3: 1.216
C2-C4: 1.478
C4:N5: 1.311
N5:C6: 1.382
C6:C7: 1.398
C7:C8: 1.381
C8:C9: 1.401
C9-F10: 1.343
C9:C11: 1.376
C11:C12: 1.395
C12:N13: 1.368
N13:C4: 1.368
C12:C6: 1.409

angle: value (degrees)
C1-C2-O3: 124.1
C1-C2-C4: 117.2
O3-C2-C4: 118.7
C2-C4-N5: 126.5
C2-C4-N13: 119.9
N5-C4-N13: 113.6
C4-N5-C6: 104.4
N5-C6-C7: 129.6
N5-C6-C12: 110.3
C7-C6-C12: 120.1
C6-C7-C8: 118.0
C7-C8-C9: 119.9
C8-C9-F10: 117.5
C8-C9-C11: 124.3